Computed conformers (isolated molecules, atoms numbered as in the SMILES, hydrogens last, from a machine-learned potential, ±0.1 kcal/mol):

O=C(c1nnn[nH]1)[C@H]1CCC[C@@H]2CNCC[C@H]21:

{"conformer": "1", "shape": "O1-C2-C3-N4 178°; O1-C2-C8-C9 -44°; C2 on C8 axial; C13 on C12 equatorial; C16 on C17 equatorial; C11 on C12 equatorial; C8 on C17 equatorial", "relative_energy_kcal_per_mol": 0.00}
{"conformer": "2", "shape": "O1-C2-C3-N4 -178°; O1-C2-C8-C9 -96°; C2 on C8 axial; C13 on C12 equatorial; C16 on C17 equatorial; C11 on C12 equatorial; C8 on C17 equatorial", "relative_energy_kcal_per_mol": 0.09}
{"conformer": "3", "shape": "O1-C2-C3-N4 -179°; O1-C2-C8-C9 -68°; C2 on C8 axial; C13 on C12 equatorial; C16 on C17 equatorial; C11 on C12 equatorial; C8 on C17 equatorial", "relative_energy_kcal_per_mol": 0.83}
{"conformer": "4", "shape": "O1-C2-C3-N4 177°; O1-C2-C8-C9 -40°", "relative_energy_kcal_per_mol": 4.77}

C=CO[C@H](/C=C\SC)C(C)(C)C:

{"conformer": "1", "shape": "C1-C2-O3-C4 -1°; C2-O3-C4-C5 -76°; O3-C4-C5-C6 135°; C5-C6-S7-C8 -151°; O3-C4-C9-C10 62°", "relative_energy_kcal_per_mol": 0.00}
{"conformer": "2", "shape": "C1-C2-O3-C4 171°; C2-O3-C4-C5 -70°; O3-C4-C5-C6 132°; C5-C6-S7-C8 -153°; O3-C4-C9-C10 -177°", "relative_energy_kcal_per_mol": 1.58}
{"conformer": "3", "shape": "C1-C2-O3-C4 2°; C2-O3-C4-C5 -76°; O3-C4-C5-C6 -23°; C5-C6-S7-C8 179°; O3-C4-C9-C10 -61°", "relative_energy_kcal_per_mol": 2.24}

CC(=O)Nc1ccc(C(F)(F)F)cn1:

{"conformer": "1", "shape": "C1-C2-N4-C5 -178°; C2-N4-C5-C6 -1°; C7-C8-C9-F10 21°", "relative_energy_kcal_per_mol": 0.00}
{"conformer": "2", "shape": "C1-C2-N4-C5 0°; C2-N4-C5-C6 -179°; C7-C8-C9-F10 25°", "relative_energy_kcal_per_mol": 4.02}
{"conformer": "3", "shape": "C1-C2-N4-C5 0°; C2-N4-C5-C6 -2°; C7-C8-C9-F10 145°", "relative_energy_kcal_per_mol": 5.16}